Conformers (calculated, gas phase, atoms numbered as in the SMILES, hydrogens last, from a machine-learned potential, ±0.1 kcal/mol):

CC(=O)OC1=C[C@H]1C(F)F

conformer	shape	ΔE (kcal/mol)
1	C1-C2-O4-C5 -178°; C2-O4-C5-C6 -165°; C6-C7-C8-F9 26°	0.00
2	C1-C2-O4-C5 -179°; C2-O4-C5-C6 -1°; C6-C7-C8-F9 36°	0.17
3	C1-C2-O4-C5 -172°; C2-O4-C5-C6 -145°; C6-C7-C8-F9 166°	0.33
4	C1-C2-O4-C5 170°; C2-O4-C5-C6 149°; C6-C7-C8-F9 150°	1.16

CC(=O)OC1=C[C@H]1C=O

conformer	shape	ΔE (kcal/mol)
1	C1-C2-O4-C5 -172°; C2-O4-C5-C6 -154°; C6-C7-C8-O9 -148°	0.00
2	C1-C2-O4-C5 171°; C2-O4-C5-C6 151°; C6-C7-C8-O9 -151°	1.01

CC(=O)OC1=C[C@H]1P(C)C

conformer	shape	ΔE (kcal/mol)
1	C1-C2-O4-C5 -179°; C2-O4-C5-C6 -1°; C6-C7-P8-C9 -98°	0.00
2	C1-C2-O4-C5 174°; C2-O4-C5-C6 165°; C6-C7-P8-C9 53°	1.20

CC(=O)OC1=C[C@H]1c1ccc(C(F)(F)F)cc1

conformer	shape	ΔE (kcal/mol)
1	C1-C2-O4-C5 173°; C2-O4-C5-C6 169°; C6-C7-C8-C9 -164°; C10-C11-C12-F13 -32°	0.00
2	C1-C2-O4-C5 171°; C2-O4-C5-C6 167°; C6-C7-C8-C9 -165°; C10-C11-C12-F13 -63°	0.04
3	C1-C2-O4-C5 -180°; C2-O4-C5-C6 -1°; C6-C7-C8-C9 -57°; C10-C11-C12-F13 151°	1.84